Bond lengths and angles of C=CCC(=O)O[C@@H](C)CBr, calculated (gas phase, atoms numbered as in the SMILES, hydrogens last)

bond,length (Å)
C1=C2,1.331
C2-C3,1.502
C3-C4,1.507
C4=O5,1.204
C4-O6,1.347
O6-C7,1.438
C7-C8,1.509
C7-C9,1.515
C9-Br10,1.944

angle,value (degrees)
C1-C2-C3,123.3
C2-C3-C4,110.3
C3-C4-O5,125.5
C3-C4-O6,110.6
O5-C4-O6,123.9
C4-O6-C7,116.2
O6-C7-C8,106.6
O6-C7-C9,110.4
C8-C7-C9,114.5
C7-C9-Br10,112.8